**Torsional profiles, calculated (isolated molecules, the rest relaxed at each angle, atoms numbered as in the SMILES, hydrogens last, ±0.1 kcal/mol)**

ClCc1cccnc1:

| Cl1-C2-C3-C4 angle (degrees) | torsional energy (kcal/mol) |
| --- | --- |
| 0 | 1.0 |
| 30 | 0.6 |
| 60 | 0.1 |
| 90 | 0.1 |
| 120 | 0.6 |
| 150 | 1.3 |
| 180 | 1.7 |
| 210 | 1.3 |
| 240 | 0.6 |
| 270 | 0.1 |
| 300 | 0.1 |
| 330 | 0.6 |

COc1ccc(-c2cccnc2)cc1:

| C1-O2-C3-C4 angle (degrees) | torsional energy (kcal/mol) |
| --- | --- |
| 0 | 0.1 |
| 30 | 1.1 |
| 60 | 2.9 |
| 90 | 3.2 |
| 120 | 2.9 |
| 150 | 1.2 |
| 180 | 0.0 |
| 210 | 1.2 |
| 240 | 2.9 |
| 270 | 3.2 |
| 300 | 2.9 |
| 330 | 1.1 |

C=CC(=O)C[SiH3]:

| C1-C2-C3-O4 angle (degrees) | torsional energy (kcal/mol) |
| --- | --- |
| 0 | 0.7 |
| 30 | 1.5 |
| 60 | 3.9 |
| 90 | 5.8 |
| 120 | 3.9 |
| 150 | 1.1 |
| 180 | 0.0 |
| 210 | 1.1 |
| 240 | 3.9 |
| 270 | 5.8 |
| 300 | 3.9 |
| 330 | 1.5 |

Cc1ccc([C@@H](C)Cl)cc1:

| C4-C5-C6-C7 angle (degrees) | torsional energy (kcal/mol) |
| --- | --- |
| 0 | 0.9 |
| 30 | 1.8 |
| 60 | 1.3 |
| 90 | 0.4 |
| 120 | 0.0 |
| 150 | 0.5 |
| 180 | 0.9 |
| 210 | 1.9 |
| 240 | 1.3 |
| 270 | 0.4 |
| 300 | 0.0 |
| 330 | 0.5 |